Molecules relaxed and distorted, calculated positions (Å). Atoms in the order of the SMILES, hydrogens last

# NC[C@@H](CCl)Cc1ccc([N+](=O)[O-])cc1

9659 meV higher:
28
positions
N -3.552 -2.297 -0.914
C -3.169 -0.846 -0.436
C -1.784 -0.739 -0.372
C -0.769 -1.473 -1.377
Cl -0.884 -0.643 -2.917
C -1.136 0.804 0.005
C 0.129 0.770 0.389
C 1.195 1.212 -0.580
C 2.479 1.238 -0.194
C 2.820 0.853 1.145
N 4.335 1.080 1.376
O 4.739 0.708 2.738
O 5.052 1.391 0.576
C 2.009 0.714 1.965
C 0.784 0.459 1.672
H -4.513 -2.137 -0.867
H -3.434 -2.368 -1.866
H -3.604 -0.376 0.393
H -3.456 0.029 -1.397
H -1.430 -1.224 0.674
H -1.077 -2.420 -1.554
H 0.496 -1.401 -1.227
H -1.514 1.340 -0.875
H -1.863 1.019 0.851
H 0.999 1.549 -1.887
H 3.458 1.525 -0.762
H 2.200 0.600 2.931
H 0.163 0.191 2.362

Relaxed:
28
positions
N -3.512 -2.093 -0.917
C -3.072 -0.740 -0.585
C -1.576 -0.703 -0.287
C -0.752 -1.368 -1.374
Cl -0.970 -0.578 -2.972
C -1.137 0.740 -0.010
C 0.309 0.849 0.380
C 1.271 1.251 -0.546
C 2.616 1.313 -0.202
C 2.985 0.961 1.085
N 4.401 1.023 1.461
O 4.703 0.677 2.594
O 5.195 1.417 0.619
C 2.058 0.557 2.035
C 0.720 0.505 1.671
H -4.515 -2.168 -0.812
H -3.315 -2.294 -1.889
H -3.603 -0.418 0.311
H -3.292 -0.010 -1.372
H -1.398 -1.308 0.608
H -1.047 -2.405 -1.500
H 0.310 -1.321 -1.155
H -1.323 1.343 -0.899
H -1.763 1.140 0.791
H 0.965 1.513 -1.551
H 3.370 1.624 -0.908
H 2.389 0.296 3.027
H -0.017 0.198 2.402

# C=C[C@@H](C(N)=O)[S@@](C)=O

Relaxed:
18
positions
C 1.118 2.702 0.079
C 0.560 1.592 0.555
C 0.236 0.409 -0.304
C 1.031 -0.833 0.085
N 0.741 -1.331 1.311
O 1.874 -1.293 -0.662
S -1.575 0.133 -0.202
C -1.640 -1.358 -1.200
O -1.870 -0.274 1.202
H 1.370 2.803 -0.968
H 1.348 3.532 0.730
H 0.323 1.500 1.608
H 0.450 0.619 -1.351
H 1.186 -2.195 1.564
H -0.147 -1.083 1.731
H -1.014 -2.130 -0.760
H -1.311 -1.120 -2.210
H -2.680 -1.673 -1.207

155 meV higher:
18
positions
C 1.118 2.702 0.079
C 0.560 1.592 0.555
C 0.236 0.409 -0.304
C 1.031 -0.833 0.085
N 0.741 -1.331 1.311
O 1.874 -1.293 -0.662
S -1.575 0.133 -0.202
C -1.640 -1.358 -1.200
O -1.870 -0.274 1.202
H 1.370 2.803 -0.968
H 1.330 3.466 0.678
H 0.323 1.500 1.608
H 0.450 0.619 -1.351
H 1.186 -2.195 1.564
H -0.147 -1.083 1.731
H -1.014 -2.130 -0.760
H -1.311 -1.120 -2.210
H -2.680 -1.673 -1.207

# NC[C@@H](NC1CC1)C(=O)O

Relaxed:
22
positions
N 2.489 -1.128 -0.669
C 1.156 -1.659 -0.941
C 0.135 -0.958 -0.045
N 0.179 0.481 -0.278
C -0.124 1.260 0.896
C -1.561 1.541 1.220
C -0.671 2.637 0.698
C -1.241 -1.518 -0.395
O -1.634 -2.586 -0.013
O -1.940 -0.736 -1.226
H 3.140 -1.416 -1.386
H 2.840 -1.490 0.209
H 0.913 -1.441 -1.982
H 1.056 -2.736 -0.792
H 0.335 -1.218 0.999
H 1.115 0.708 -0.596
H 0.538 1.111 1.745
H -1.841 1.565 2.261
H -2.311 1.145 0.553
H -0.357 3.412 1.379
H -0.825 2.951 -0.323
H -1.392 0.069 -1.315

976 meV higher:
22
positions
N 2.489 -1.128 -0.669
C 1.156 -1.659 -0.941
C 0.135 -0.958 -0.045
N 0.179 0.481 -0.278
C -0.124 1.260 0.896
C -1.561 1.541 1.220
C -0.671 2.637 0.698
C -1.241 -1.518 -0.395
O -1.634 -2.586 -0.013
O -1.940 -0.736 -1.226
H 3.140 -1.416 -1.386
H 2.840 -1.490 0.209
H 0.840 -1.376 -2.295
H 1.056 -2.736 -0.792
H 0.335 -1.218 0.999
H 1.115 0.708 -0.596
H 0.538 1.111 1.745
H -1.841 1.565 2.261
H -2.311 1.145 0.553
H -0.357 3.412 1.379
H -0.825 2.951 -0.323
H -1.392 0.069 -1.315